## Computed conformers (gas phase, atoms numbered as in the SMILES, hydrogens last, machine-learned potential, ±0.4 kJ/mol)

### NN[C@@H]1NC[C@H](CCCc2cnnnc2)CN1

| conformer | shape | energy above the lowest (kJ/mol) |
| --- | --- | --- |
| 1 | H18-N1-N2-C3 88°; N1-N2-C3-N4 49°; C5-C6-C7-C8 55°; C6-C7-C8-C9 59°; C7-C8-C9-C10 61°; N2 on C3 equatorial; C7 on C6 axial | 0.00 |
| 2 | H18-N1-N2-C3 30°; N1-N2-C3-N4 -51°; C5-C6-C7-C8 -63°; C6-C7-C8-C9 -166°; C7-C8-C9-C10 69° | 9.66 |
| 3 | H18-N1-N2-C3 -74°; N1-N2-C3-N4 -178°; C5-C6-C7-C8 74°; C6-C7-C8-C9 -178°; C7-C8-C9-C10 -65° | 10.85 |
| 4 | H18-N1-N2-C3 38°; N1-N2-C3-N4 78°; C5-C6-C7-C8 73°; C6-C7-C8-C9 -179°; C7-C8-C9-C10 180° | 11.34 |
| 5 | H18-N1-N2-C3 34°; N1-N2-C3-N4 -163°; C5-C6-C7-C8 59°; C6-C7-C8-C9 176°; C7-C8-C9-C10 -180° | 15.21 |

### NN[C@@H]1NC[C@@H](CCCc2cnnnc2)CN1

| conformer | shape | energy above the lowest (kJ/mol) |
| --- | --- | --- |
| 1 | H18-N1-N2-C3 27°; N1-N2-C3-N4 -54°; C5-C6-C7-C8 -174°; C6-C7-C8-C9 176°; C7-C8-C9-C10 178°; N2 on C3 equatorial; C7 on C6 equatorial | 0.00 |
| 2 | H18-N1-N2-C3 27°; N1-N2-C3-N4 -54°; C5-C6-C7-C8 64°; C6-C7-C8-C9 -178°; C7-C8-C9-C10 -179°; N2 on C3 equatorial; C7 on C6 equatorial | 1.93 |
| 3 | H18-N1-N2-C3 -71°; N1-N2-C3-N4 73°; C5-C6-C7-C8 -65°; C6-C7-C8-C9 -175°; C7-C8-C9-C10 64°; N2 on C3 equatorial; C7 on C6 equatorial | 7.32 |
| 4 | H18-N1-N2-C3 -72°; N1-N2-C3-N4 74°; C5-C6-C7-C8 -175°; C6-C7-C8-C9 174°; C7-C8-C9-C10 179°; N2 on C3 equatorial; C7 on C6 equatorial | 7.81 |
| 5 | H18-N1-N2-C3 96°; N1-N2-C3-N4 -51°; C5-C6-C7-C8 -58°; C6-C7-C8-C9 -58°; C7-C8-C9-C10 -59°; N2 on C3 equatorial; C7 on C6 equatorial | 11.64 |

### C=C[C@H](OC/C=C/C(C)=O)N(C)C

| conformer | shape | energy above the lowest (kJ/mol) |
| --- | --- | --- |
| 1 | C1-C2-C3-O4 7°; C2-C3-O4-C5 85°; C3-O4-C5-C6 -174°; O4-C5-C6-C7 3°; C6-C7-C8-C9 1° | 0.00 |
| 2 | C1-C2-C3-O4 -135°; C2-C3-O4-C5 165°; C3-O4-C5-C6 -84°; O4-C5-C6-C7 -3°; C6-C7-C8-C9 1° | 0.58 |
| 3 | C1-C2-C3-O4 -4°; C2-C3-O4-C5 163°; C3-O4-C5-C6 -85°; O4-C5-C6-C7 -3°; C6-C7-C8-C9 -179° | 2.94 |
| 4 | C1-C2-C3-O4 -138°; C2-C3-O4-C5 170°; C3-O4-C5-C6 -178°; O4-C5-C6-C7 -133°; C6-C7-C8-C9 -2° | 3.46 |
| 5 | C1-C2-C3-O4 -119°; C2-C3-O4-C5 76°; C3-O4-C5-C6 73°; O4-C5-C6-C7 -125°; C6-C7-C8-C9 1° | 4.89 |

### C=C[C@H](OC/C=C\C(C)=O)N(C)C

| conformer | shape | energy above the lowest (kJ/mol) |
| --- | --- | --- |
| 1 | C1-C2-C3-O4 5°; C2-C3-O4-C5 86°; C3-O4-C5-C6 179°; O4-C5-C6-C7 178°; C6-C7-C8-C9 -177° | 0.00 |
| 2 | C1-C2-C3-O4 -1°; C2-C3-O4-C5 167°; C3-O4-C5-C6 179°; O4-C5-C6-C7 176°; C6-C7-C8-C9 -178° | 3.88 |
| 3 | C1-C2-C3-O4 -117°; C2-C3-O4-C5 74°; C3-O4-C5-C6 177°; O4-C5-C6-C7 -177°; C6-C7-C8-C9 179° | 4.17 |
| 4 | C1-C2-C3-O4 -137°; C2-C3-O4-C5 173°; C3-O4-C5-C6 102°; O4-C5-C6-C7 -121°; C6-C7-C8-C9 143° | 8.64 |

### COC(=O)[C@H]1C[C@@H](CO)CO1

| conformer | shape | energy above the lowest (kJ/mol) |
| --- | --- | --- |
| 1 | C1-O2-C3-O4 1°; O2-C3-C5-C6 86°; C6-C7-C8-O9 -63°; C7-C8-O9-H21 -179° | 0.00 |
| 2 | C1-O2-C3-O4 1°; O2-C3-C5-C6 87°; C6-C7-C8-O9 178°; C7-C8-O9-H21 -98° | 1.32 |
| 3 | C1-O2-C3-O4 3°; O2-C3-C5-C6 79°; C6-C7-C8-O9 -57°; C7-C8-O9-H21 -68° | 1.72 |
| 4 | C1-O2-C3-O4 1°; O2-C3-C5-C6 -79°; C6-C7-C8-O9 -63°; C7-C8-O9-H21 -179° | 2.00 |
| 5 | C1-O2-C3-O4 2°; O2-C3-C5-C6 78°; C6-C7-C8-O9 56°; C7-C8-O9-H21 178° | 2.08 |